Bond lengths and angles, computed (gas phase, atoms numbered as in the SMILES, hydrogens last):

**NC(=O)[C@@H](O)CC(=O)COC(F)(F)F**

bond,length (Å)
N1-C2,1.347
C2=O3,1.220
C2-C4,1.533
C4-O5,1.413
C4-C6,1.523
C6-C7,1.507
C7=O8,1.215
C7-C9,1.515
C9-O10,1.431
O10-C11,1.340
C11-F12,1.335
C11-F13,1.342
C11-F14,1.317
N1-H15,1.003
N1-H16,1.003
C4-H17,1.091
O5-H18,0.966
C6-H19,1.091
C6-H20,1.087
C9-H21,1.089
C9-H22,1.088

angle,value (degrees)
N1-C2-O3,124.3
N1-C2-C4,114.2
O3-C2-C4,121.5
C2-C4-O5,111.8
C2-C4-C6,109.2
O5-C4-C6,113.4
C4-C6-C7,109.9
C6-C7-O8,121.9
C6-C7-C9,119.1
O8-C7-C9,118.9
C7-C9-O10,113.2
C9-O10-C11,114.6
O10-C11-F12,112.5
O10-C11-F13,112.2

**NC(=O)[C@@H](O)CC(=O)C[N+](=O)[O-]**

bond,length (Å)
N1-C2,1.345
C2=O3,1.221
C2-C4,1.533
C4-O5,1.412
C4-C6,1.525
C6-C7,1.508
C7=O8,1.213
C7-C9,1.514
C9-N10,1.490
N10=O11,1.217
N10-O12,1.224
N1-H13,1.003
N1-H14,1.004
C4-H15,1.091
O5-H16,0.966
C6-H17,1.088
C6-H18,1.090
C9-H19,1.087
C9-H20,1.086

angle,value (degrees)
N1-C2-O3,124.3
N1-C2-C4,114.3
O3-C2-C4,121.4
C2-C4-O5,111.8
C2-C4-C6,109.2
O5-C4-C6,113.3
C4-C6-C7,109.6
C6-C7-O8,121.4
C6-C7-C9,119.0
O8-C7-C9,119.4
C7-C9-N10,111.1
C9-N10-O11,117.9
C9-N10-O12,116.4
O11-N10-O12,125.7

**NC(=O)[C@@H](O)CC(=O)Cc1ccc(F)cc1**

bond,length (Å)
N1-C2,1.347
C2=O3,1.220
C2-C4,1.533
C4-O5,1.413
C4-C6,1.523
C6-C7,1.513
C7=O8,1.218
C7-C9,1.510
C9-C10,1.507
C10:C11,1.396
C11:C12,1.389
C12:C13,1.384
C13-F14,1.343
C13:C15,1.382
C15:C16,1.391
C16:C10,1.393
N1-H17,1.003
N1-H18,1.003
C4-H19,1.091
O5-H20,0.968
C6-H21,1.087
C6-H22,1.092
C9-H23,1.092
C9-H24,1.089
C11-H25,1.082
C12-H26,1.080
C15-H27,1.080
C16-H28,1.082

angle,value (degrees)
N1-C2-O3,124.3
N1-C2-C4,114.2
O3-C2-C4,121.5
C2-C4-O5,112.1
C2-C4-C6,109.2
O5-C4-C6,113.1
C4-C6-C7,110.5
C6-C7-O8,120.5
C6-C7-C9,117.9
O8-C7-C9,121.6
C7-C9-C10,111.6
C9-C10-C11,119.8
C9-C10-C16,121.4
C11-C10-C16,118.8

**NC(=O)[C@@H](O)CC(=O)Cc1cccs1**

bond,length (Å)
N1-C2,1.348
C2=O3,1.220
C2-C4,1.533
C4-O5,1.414
C4-C6,1.523
C6-C7,1.512
C7=O8,1.218
C7-C9,1.511
C9-C10,1.500
C10:C11,1.369
C11:C12,1.421
C12:C13,1.366
C13:S14,1.710
S14:C10,1.717
N1-H15,1.003
N1-H16,1.003
C4-H17,1.091
O5-H18,0.968
C6-H19,1.091
C6-H20,1.087
C9-H21,1.092
C9-H22,1.088
C11-H23,1.080
C12-H24,1.079
C13-H25,1.076

angle,value (degrees)
N1-C2-O3,124.3
N1-C2-C4,114.2
O3-C2-C4,121.5
C2-C4-O5,112.0
C2-C4-C6,109.2
O5-C4-C6,113.1
C4-C6-C7,110.2
C6-C7-O8,120.6
C6-C7-C9,118.0
O8-C7-C9,121.4
C7-C9-C10,111.3
C9-C10-C11,127.4
C9-C10-S14,121.8
C11-C10-S14,110.8

**N[C@@H](O)CC(=O)COc1ccccc1**

bond,length (Å)
N1-C2,1.431
C2-O3,1.423
C2-C4,1.519
C4-C5,1.504
C5=O6,1.215
C5-C7,1.522
C7-O8,1.409
O8-C9,1.369
C9:C10,1.391
C10:C11,1.396
C11:C12,1.386
C12:C13,1.394
C13:C14,1.385
C14:C9,1.395
N1-H15,1.011
N1-H16,1.013
C2-H17,1.093
O3-H18,0.964
C4-H19,1.091
C4-H20,1.095
C7-H21,1.090
C7-H22,1.091
C10-H23,1.080
C11-H24,1.081
C12-H25,1.080
C13-H26,1.081
C14-H27,1.080

angle,value (degrees)
N1-C2-O3,110.3
N1-C2-C4,109.2
O3-C2-C4,110.8
C2-C4-C5,113.0
C4-C5-O6,123.3
C4-C5-C7,117.7
O6-C5-C7,118.9
C5-C7-O8,114.2
C7-O8-C9,116.9
O8-C9-C10,124.3
O8-C9-C14,115.4
C10-C9-C14,120.3
C9-C10-C11,119.1
C10-C11-C12,120.9

**NCC(=O)C[C@@H](O)CN**

bond,length (Å)
N1-C2,1.444
C2-C3,1.513
C3=O4,1.219
C3-C5,1.511
C5-C6,1.533
C6-O7,1.416
C6-C8,1.520
C8-N9,1.461
N1-H10,1.012
N1-H11,1.012
C2-H12,1.089
C2-H13,1.095
C5-H14,1.091
C5-H15,1.090
C6-H16,1.092
O7-H17,0.967
C8-H18,1.094
C8-H19,1.092
N9-H20,1.011
N9-H21,1.013

angle,value (degrees)
N1-C2-C3,115.9
C2-C3-O4,121.5
C2-C3-C5,117.6
O4-C3-C5,120.8
C3-C5-C6,113.0
C5-C6-O7,111.7
C5-C6-C8,112.1
O7-C6-C8,110.3
C6-C8-N9,110.2